Computed proton affinities (gas phase, 298.15 K, ±2 kJ/mol):

COC(=O)c1nc(F)c[nH]1:

ion formed	atom	proton affinity (kJ/mol)
COC(=O)c1[nH]cc(F)[nH+]1	N	896
COC(=[OH+])c1nc(F)c[nH]1	O	845
C[OH+]C(=O)c1nc(F)c[nH]1	O	769

CC(=S)OCc1ccncc1:

ion formed	atom	proton affinity (kJ/mol)
CC(=S)OCc1cc[nH+]cc1	N	946
CC(=[SH+])OCc1ccncc1	S	849
CC(=S)[OH+]Cc1ccncc1	O	742

CNC1(Cn2ccnn2)c2nncnc2CC1O:

ion formed	atom	proton affinity (kJ/mol)
C[NH2+]C1(Cn2ccnn2)c2nncnc2CC1O	N	942
CNC1(Cn2cc[nH+]n2)c2nncnc2CC1O	N	926
CNC1(Cn2ccnn2)c2[nH+]ncnc2CC1O	N	924
CNC1(Cn2ccn[nH+]2)c2nncnc2CC1O	N	920
CNC1(Cn2ccnn2)c2n[nH+]cnc2CC1O	N	908
CNC1(Cn2ccnn2)c2nnc[nH+]c2CC1O	N	882

CC(=O)Oc1nc(-c2ccccc2)cs1:

ion formed	atom	proton affinity (kJ/mol)
CC(=O)Oc1[nH+]c(-c2ccccc2)cs1	N	940

COC(=O)NCN:

ion formed	atom	proton affinity (kJ/mol)
COC(=O)NC[NH3+]	N	921
COC(=[OH+])NCN	O	907